Computed positions (bohr), relaxed positions (bohr), forces (hartree/bohr, ±0.00018) and work on the way back, half of force times distance (hartree), a distorted molecule. Atoms in the order of the SMILES, hydrogens last

C#CC[C@@H](C=C)N/C=C/O

atom x y z x0 y0 z0 Fx Fy Fz work
C1 -1.173 -1.214 6.656 -1.194 -1.134 6.578 0.0039 -0.0285 0.0312 -0.0024
C2 -1.428 0.159 4.953 -1.334 0.430 4.927 -0.0103 0.1088 -0.1124 0.0157
C3 -1.529 2.267 2.761 -1.440 2.245 2.849 -0.0030 -0.0153 0.0359 0.0016
C4 -0.967 1.061 0.092 -0.889 1.001 0.290 0.0261 -0.0451 0.1087 0.0131
C5 -0.811 3.019 -1.653 -0.978 2.955 -1.757 -0.1313 -0.0390 -0.1072 0.0178
C6 -2.620 3.054 -3.559 -2.643 2.945 -3.643 0.0228 -0.0230 0.0264 -0.0001
N7 1.606 -0.063 0.457 1.629 -0.129 0.395 -0.0005 0.0096 -0.0058 -0.0001
C8 2.328 -1.433 -1.637 2.265 -1.636 -1.714 0.0379 -0.1184 0.0271 0.0098
C9 3.158 -4.025 -1.515 2.954 -4.055 -1.554 -0.0477 0.0797 0.0123 0.0034
O10 3.736 -5.432 -3.530 3.816 -5.511 -3.514 0.0146 -0.0281 -0.0134 0.0016
H11 -1.257 -2.597 7.961 -1.095 -2.485 8.057 0.0023 -0.0336 0.0368 0.0001
H12 -3.455 3.246 2.761 -3.306 3.115 2.779 0.0278 -0.0159 0.0022 0.0031
H13 0.024 3.722 3.201 -0.060 3.742 3.172 -0.0249 -0.0225 -0.0062 0.0009
H14 -2.349 -0.465 -0.207 -2.352 -0.425 -0.078 0.0004 0.0104 -0.0090 -0.0004
H15 0.412 4.370 -1.641 0.434 4.437 -1.620 0.0804 0.0780 0.0109 0.0036
H16 -3.982 1.463 -3.701 -4.037 1.460 -3.811 0.0104 0.0141 0.0033 -0.0005
H17 -2.665 4.356 -5.107 -2.658 4.415 -5.059 0.0015 0.0105 0.0001 0.0003
H18 1.938 -1.127 2.028 1.825 -1.121 2.019 -0.0140 0.0084 -0.0004 0.0008
H19 2.194 -0.721 -3.436 2.246 -0.667 -3.519 -0.0026 0.0273 -0.0378 0.0022
H20 2.881 -5.218 0.162 2.951 -5.087 0.209 0.0083 0.0108 -0.0053 0.0009
H21 3.803 -4.605 -5.131 3.868 -4.494 -5.014 -0.0022 0.0117 0.0026 0.0007

Sum of the work: 0.0722 hartree. Energy above the relaxed shape: 0.0738 hartree